Bonds broken and formed, calculated (isolated molecules, 298.15 K, bond dissociation enthalpies in kJ/mol, machine-learned potential, ±2 kJ/mol)

NC(=O)c1cscc1C1CC1 + hydrogen peroxide, OO → hydroxycyclopropane, OC1CC1 + NC(=O)c1cscc1O; broken C-C in NC(=O)c1cscc1C1CC1 478, O-O in hydrogen peroxide, OO 210; formed C-O in hydroxycyclopropane, OC1CC1 430, C-O in NC(=O)c1cscc1O 487; ΔH 688 - 917 = -229 kJ/mol

NC(=O)c1cscc1CO + chlorine, ClCl → NC(=O)c1csc(Cl)c1CO + hydrogen chloride, Cl; broken C-H in NC(=O)c1cscc1CO 495, Cl-Cl in chlorine, ClCl 242; formed C-Cl in NC(=O)c1csc(Cl)c1CO 411, H-Cl in hydrogen chloride, Cl 431; ΔH 737 - 842 = -105 kJ/mol